Deprotonation enthalpies of CCC(N)CO, computed (isolated molecules, 298.15 K, ±0.4 kcal/mol):

ion formed: atom, deprotonation enthalpy (kcal/mol)
CCC(N)C[O-]: O, 372.7
CCC([NH-])CO: N, 381.4